Calculated vibrations (isolated molecules, harmonic):

**C=CC/C=C\c1cccc(CC=C)c1, C14H16**

Harmonic vibrations (cm^-1): 23, 40, 58, 88, 110, 122, 143, 163, 245, 266, 295, 353, 417, 438, 466, 471, 521, 559, 566, 604, 652, 682, 722, 742, 785, 818, 891, 904, 925, 932, 938, 942, 949, 962, 973, 992, 999, 1017, 1022, 1023, 1045, 1080, 1102, 1111, 1180, 1187, 1207, 1218, 1258, 1279, 1325, 1325, 1330, 1347, 1352, 1367, 1439, 1450, 1453, 1473, 1484, 1486, 1523, 1629, 1654, 1688, 1690, 1695, 3023, 3024, 3060, 3062, 3141, 3142, 3143, 3153, 3154, 3163, 3171, 3175, 3178, 3199, 3238, 3241
Zero-point energy: 160.8 kcal/mol
Entropy at 298.15 K (vibrations below 60 cm^-1 counted as 60): 491.5 J/(mol K)
Rotational constants (GHz): 0.902, 0.487, 0.361

**C[C@H](c1ccnnc1)[C@H]1CCCCN1, C11H17N3**

Harmonic vibrations (cm^-1): 35, 50, 69, 122, 189, 209, 238, 239, 288, 308, 338, 377, 387, 447, 466, 489, 550, 584, 617, 679, 774, 791, 816, 830, 861, 869, 879, 933, 942, 953, 956, 994, 1014, 1024, 1052, 1068, 1079, 1087, 1093, 1122, 1141, 1164, 1174, 1178, 1182, 1239, 1249, 1277, 1303, 1312, 1314, 1333, 1349, 1371, 1376, 1387, 1392, 1406, 1417, 1420, 1478, 1484, 1489, 1494, 1498, 1502, 1511, 1528, 1594, 1631, 2891, 2936, 3021, 3028, 3033, 3041, 3044, 3082, 3084, 3088, 3094, 3111, 3120, 3174, 3182, 3198, 3541
Zero-point energy: 171.1 kcal/mol
Entropy at 298.15 K (vibrations below 60 cm^-1 counted as 60): 463.6 J/(mol K)
Rotational constants (GHz): 1.428, 0.392, 0.350

**C[C@H](c1ccnnc1)[C@@H]1CCCCN1, C11H17N3**

Harmonic vibrations (cm^-1): 25, 45, 84, 120, 176, 205, 219, 244, 297, 321, 368, 377, 413, 452, 469, 507, 568, 590, 643, 681, 769, 774, 811, 824, 840, 866, 880, 910, 921, 947, 953, 995, 1013, 1020, 1052, 1068, 1074, 1080, 1094, 1099, 1125, 1157, 1172, 1177, 1195, 1208, 1250, 1282, 1298, 1311, 1313, 1332, 1347, 1368, 1378, 1390, 1393, 1409, 1414, 1421, 1481, 1484, 1491, 1500, 1503, 1505, 1514, 1519, 1594, 1630, 2946, 3017, 3025, 3037, 3039, 3051, 3058, 3080, 3086, 3092, 3101, 3111, 3131, 3169, 3183, 3198, 3530
Zero-point energy: 171.3 kcal/mol
Entropy at 298.15 K (vibrations below 60 cm^-1 counted as 60): 460.7 J/(mol K)
Rotational constants (GHz): 1.386, 0.444, 0.391

**CO[C@](C=O)(CO)[C@@H]1CC[C@H](N)CN1, C9H18N2O3**

Harmonic vibrations (cm^-1): 56, 70, 88, 116, 144, 168, 187, 214, 224, 243, 254, 261, 301, 324, 353, 367, 399, 408, 450, 495, 498, 506, 572, 666, 745, 793, 802, 805, 849, 869, 900, 922, 946, 964, 1008, 1033, 1048, 1072, 1082, 1108, 1125, 1126, 1156, 1182, 1184, 1190, 1219, 1232, 1247, 1254, 1282, 1304, 1336, 1348, 1370, 1378, 1388, 1390, 1397, 1407, 1426, 1430, 1479, 1486, 1492, 1493, 1494, 1506, 1507, 1512, 1659, 1765, 2988, 3013, 3019, 3024, 3030, 3036, 3042, 3049, 3078, 3087, 3098, 3102, 3114, 3147, 3495, 3511, 3581, 3814
Zero-point energy: 176.3 kcal/mol
Entropy at 298.15 K (vibrations below 60 cm^-1 counted as 60): 497.6 J/(mol K)
Rotational constants (GHz): 1.247, 0.425, 0.411